Imine formation with methylamine with CN by substituent (calculated, gas phase, 298.15 K, machine-learned potential, ±0.6 kcal/mol):

| substituent | molecule | product | reaction enthalpy (kcal/mol) |
| --- | --- | --- | --- |
| cyano | N#CCC(=O)CC(N)=O | CN=C(CC#N)CC(N)=O + O | -2.4 |
| fluoro | NC(=O)CC(=O)CF | CN=C(CF)CC(N)=O + O | -2.3 |
| methylthio | CSCC(=O)CC(N)=O | CN=C(CSC)CC(N)=O + O | -2.0 |
| ethynyl | C#CCC(=O)CC(N)=O | C#CCC(CC(N)=O)=NC + O | -1.2 |
| hydroxy | NC(=O)CC(=O)CO | CN=C(CO)CC(N)=O + O | -1.2 |